Bond dissociation enthalpy by substituent (calculated, isolated molecules, 298.15 K, ±2 kJ/mol)

substituent	molecule	product	bond dissociation enthalpy (kJ/mol)
methyl	CNC(=O)NCc1ccccc1	CN[C]=O + [NH]Cc1ccccc1	395
cyclobutyl	O=C(NCc1ccccc1)NC1CCC1	O=[C]NC1CCC1 + [NH]Cc1ccccc1	395
allyl	C=CCNC(=O)NCc1ccccc1	C=CCN[C]=O + [NH]Cc1ccccc1	397
propargyl	C#CCNC(=O)NCc1ccccc1	C#CCN[C]=O + [NH]Cc1ccccc1	397
H	NC(=O)NCc1ccccc1	N[C]=O + [NH]Cc1ccccc1	397
benzyl	O=C(NCc1ccccc1)NCc1ccccc1	O=[C]NCc1ccccc1 + [NH]Cc1ccccc1	400
fluoromethyl	O=C(NCF)NCc1ccccc1	O=[C]NCF + [NH]Cc1ccccc1	403
methoxycarbonyl	COC(=O)NC(=O)NCc1ccccc1	COC(=O)N[C]=O + [NH]Cc1ccccc1	430

substituent	molecule	product	bond dissociation enthalpy (kJ/mol)
phenyl	Fc1nccc(-c2ccccc2)n1	Fc1nc[c]c(-c2ccccc2)n1 + [H]	479
tert-butyl	CC(C)(C)c1ccnc(F)n1	CC(C)(C)c1[c]cnc(F)n1 + [H]	480
hydroxymethyl	OCc1ccnc(F)n1	OCc1[c]cnc(F)n1 + [H]	486
methylthio	CSc1ccnc(F)n1	CSc1[c]cnc(F)n1 + [H]	487
mercapto	Fc1nccc(S)n1	Fc1nc[c]c(S)n1 + [H]	488
bromo	Fc1nccc(Br)n1	Fc1nc[c]c(Br)n1 + [H]	490
acetyl	CC(=O)c1ccnc(F)n1	CC(=O)c1[c]cnc(F)n1 + [H]	493
carboxy	O=C(O)c1ccnc(F)n1	O=C(O)c1[c]cnc(F)n1 + [H]	496

substituent	molecule	product	bond dissociation enthalpy (kJ/mol)
methoxy	COc1ncc(C(N)=O)cn1	COc1n[c]c(C(N)=O)cn1 + [H]	435
methylthio	CSc1ncc(C(N)=O)cn1	CSc1n[c]c(C(N)=O)cn1 + [H]	435
carbamoyl	NC(=O)c1cnc(C(N)=O)nc1	NC(=O)c1[c]nc(C(N)=O)nc1 + [H]	435
mercapto	NC(=O)c1cnc(S)nc1	NC(=O)c1[c]nc(S)nc1 + [H]	437
cyano	N#Cc1ncc(C(N)=O)cn1	N#Cc1n[c]c(C(N)=O)cn1 + [H]	441
fluoro	NC(=O)c1cnc(F)nc1	NC(=O)c1[c]nc(F)nc1 + [H]	442
methyl	Cc1ncc(C(N)=O)cn1	Cc1n[c]c(C(N)=O)cn1 + [H]	453
ethynyl	C#Cc1ncc(C(N)=O)cn1	C#Cc1n[c]c(C(N)=O)cn1 + [H]	456